Computed effects of one substituent (gas phase, 298.15 K, from a machine-learned potential, ±0.02 eV)

Bond dissociation enthalpy

| substituent | molecule | product | bond dissociation enthalpy (eV) |
| --- | --- | --- | --- |
| methoxycarbonyl | COC(=O)CNC(=O)OC[N+](=O)[O-] | [CH2]C(=O)OC + [NH]C(=O)OC[N+](=O)[O-] | 4.094 |
| methoxy | COCNC(=O)OC[N+](=O)[O-] | [CH2]OC + [NH]C(=O)OC[N+](=O)[O-] | 4.316 |
| carbamoyl | NC(=O)CNC(=O)OC[N+](=O)[O-] | [CH2]C(N)=O + [NH]C(=O)OC[N+](=O)[O-] | 4.161 |
| tert-butyl | CC(C)(C)CNC(=O)OC[N+](=O)[O-] | [CH2]C(C)(C)C + [NH]C(=O)OC[N+](=O)[O-] | 4.349 |
| fluoro | O=C(NCF)OC[N+](=O)[O-] | [NH]C(=O)OC[N+](=O)[O-] + [CH2]F | 4.475 |
| formyl | O=CCNC(=O)OC[N+](=O)[O-] | [CH2]C=O + [NH]C(=O)OC[N+](=O)[O-] | 3.969 |
| mercapto | O=C(NCS)OC[N+](=O)[O-] | [NH]C(=O)OC[N+](=O)[O-] + [CH2]S | 4.006 |
| methylthio | CSCNC(=O)OC[N+](=O)[O-] | [CH2]SC + [NH]C(=O)OC[N+](=O)[O-] | 4.006 |

| substituent | molecule | product | bond dissociation enthalpy (eV) |
| --- | --- | --- | --- |
| acetamido | COC(=O)C1CCN(NC(C)=O)C1 | COC(=O)C1C[CH]N(NC(C)=O)C1 + [H] | 4.026 |
| methyl | COC(=O)C1CCN(C)C1 | COC(=O)C1C[CH]N(C)C1 + [H] | 3.968 |
| tert-butyl | COC(=O)C1CCN(C(C)(C)C)C1 | COC(=O)C1C[CH]N(C(C)(C)C)C1 + [H] | 3.907 |
| dimethylamino | COC(=O)C1CCN(N(C)C)C1 | COC(=O)C1C[CH]N(N(C)C)C1 + [H] | 3.958 |
| amino | COC(=O)C1CCN(N)C1 | COC(=O)C1C[CH]N(N)C1 + [H] | 3.998 |
| carbamoyl | COC(=O)C1CCN(C(N)=O)C1 | COC(=O)C1C[CH]N(C(N)=O)C1 + [H] | 3.987 |
| acetoxy | COC(=O)C1CCN(OC(C)=O)C1 | COC(=O)C1C[CH]N(OC(C)=O)C1 + [H] | 4.178 |
| methylsulfonyl | COC(=O)C1CCN(S(C)(=O)=O)C1 | COC(=O)C1C[CH]N(S(C)(=O)=O)C1 + [H] | 3.950 |

Imine formation with methylamine with CN

| substituent | molecule | product | reaction enthalpy (eV) |
| --- | --- | --- | --- |
| chloro | O=C(CCl)CCl | CN=C(CCl)CCl + O | -0.133 |
| dihydroxyboryl | O=C(CCl)CB(O)O | CN=C(CCl)CB(O)O + O | -0.036 |
| cyano | N#CCC(=O)CCl | CN=C(CCl)CC#N + O | -0.126 |
| methylsulfonyl | CS(=O)(=O)CC(=O)CCl | CN=C(CCl)CS(C)(=O)=O + O | -0.142 |
| trifluoromethyl | O=C(CCl)CC(F)(F)F | CN=C(CCl)CC(F)(F)F + O | -0.166 |
| methylthio | CSCC(=O)CCl | CN=C(CCl)CSC + O | -0.076 |
| isopropyl | CC(C)CC(=O)CCl | CN=C(CCl)CC(C)C + O | -0.065 |
| hydroxymethyl | O=C(CCl)CCO | CN=C(CCl)CCO + O | -0.078 |